Reaction enthalpies from bond strengths (computed, gas phase, 298.15 K, bond dissociation enthalpies in kcal/mol, ±0.6 kcal/mol)

N#CCC(C#N)c1ccc(C(F)(F)F)cc1 + ClCl (chlorine) -> N#CCC(Cl)(C#N)c1ccc(C(F)(F)F)cc1 + Cl (hydrogen chloride)
Broken: C-H in N#CCC(C#N)c1ccc(C(F)(F)F)cc1 83.3, Cl-Cl in ClCl (chlorine) 57.8
Formed: C-Cl in N#CCC(Cl)(C#N)c1ccc(C(F)(F)F)cc1 60.5, H-Cl in Cl (hydrogen chloride) 103.0
ΔH = 141.1 - 163.5 = -22.4 kcal/mol

N#CCC(C#N)c1ccco1 + ClCl (chlorine) -> Cl (hydrogen chloride) + N#CC(Cl)C(C#N)c1ccco1
Broken: H-C in N#CCC(C#N)c1ccco1 95.4, Cl-Cl in ClCl (chlorine) 57.8
Formed: H-Cl in Cl (hydrogen chloride) 103.0, C-Cl in N#CC(Cl)C(C#N)c1ccco1 72.4
ΔH = 153.2 - 175.4 = -22.2 kcal/mol